Distorted molecules: calculated positions (Å) and forces (eV/Å, ±0.009); atoms in the order of the SMILES, hydrogens last

COCCC(=O)/C=C(\O)CCl

Energy above the relaxed shape: 4.777 eV

{"atoms": ["C", "O", "C", "C", "C", "O", "C", "C", "O", "C", "Cl", "H", "H", "H", "H", "H", "H", "H", "H", "H", "H", "H"],
 "positions": [[-3.279, -2.155, -2.237], [-2.094, -2.257, -1.251], [-1.459, -0.828, -1.089], [-0.28, -0.787, -0.244], [0.192, 0.363, 0.28], [-0.307, 1.485, -0.233], [1.488, 0.477, 0.854], [2.084, 1.616, 1.335], [1.625, 2.771, 0.952], [3.216, 1.852, 2.183], [4.125, 0.351, 2.691], [-3.379, -3.095, -2.328], [-3.948, -1.679, -1.598], [-3.016, -1.717, -3.037], [-2.437, -0.306, -0.575], [-1.298, -0.244, -2.066], [0.397, -1.473, -0.803], [-0.533, -1.459, 0.897], [1.98, -0.537, 1.12], [0.672, 2.806, 0.515], [2.982, 2.371, 3.013], [3.966, 2.333, 1.599]],
 "forces": [[2.657, 2.106, 8.137], [1.663, 2.818, -1.447], [-6.417, 0.799, -0.412], [-1.943, -8.705, 2.212], [2.11, 9.173, -3.182], [0.304, -2.302, 2.196], [1.835, -3.248, 2.83], [-3.026, -1.404, -2.264], [-2.201, 2.891, -0.402], [3.051, -3.152, -1.669], [-0.635, 0.42, -0.03], [-1.732, -6.683, -1.08], [-1.862, 0.803, 0.154], [1.747, 3.451, -5.729], [2.595, -0.594, -1.121], [-0.173, -1.336, 1.119], [0.546, 0.659, 1.015], [0.549, 1.332, -3.243], [-0.79, 1.902, -0.203], [2.188, -1.51, 0.662], [-0.854, 1.722, 2.706], [0.386, 0.856, -0.249]]}

CC(=O)C/N=C/C=C\c1ccc(F)cc1

Energy above the relaxed shape: 9.269 eV

{"atoms": ["C", "C", "O", "C", "N", "C", "C", "C", "C", "C", "C", "C", "F", "C", "C", "H", "H", "H", "H", "H", "H", "H", "H", "H", "H", "H", "H"],
 "positions": [[-3.565, -0.596, 2.382], [-2.71, 0.09, 1.732], [-1.306, 0.146, 1.915], [-2.992, 0.206, 0.256], [-2.244, 1.349, -0.425], [-0.988, 0.928, -0.832], [-0.202, 1.857, -1.366], [1.217, 1.778, -1.349], [1.958, 0.518, -0.941], [3.073, 0.061, -1.752], [3.731, -1.027, -1.552], [3.457, -1.728, -0.226], [4.071, -2.785, 0.18], [2.32, -1.234, 0.566], [1.562, -0.147, 0.252], [-4.273, -1.196, 2.061], [-3.068, -0.976, 3.214], [-4.335, 0.115, 2.788], [-4.099, 0.717, 0.317], [-3.182, -0.681, -0.431], [-0.734, 0.071, -0.689], [-0.602, 2.997, -1.532], [1.8, 2.206, -1.919], [3.266, 0.457, -2.731], [4.727, -1.38, -1.947], [2.245, -1.888, 1.489], [1.099, 0.22, 0.91]],
 "forces": [[-4.627, -0.124, 8.946], [14.428, 2.044, -8.937], [-7.113, 0.179, 0.804], [-3.639, 4.486, -1.525], [2.724, -3.066, -0.47], [-9.432, 8.649, 1.376], [5.192, 6.653, -1.318], [-6.31, -7.295, 4.203], [-1.051, 0.825, 0.151], [-3.913, 3.691, -1.056], [4.263, -6.8, 5.764], [-4.114, 4.455, -2.172], [1.162, -1.309, 0.262], [3.685, -4.328, 0.472], [8.509, -4.067, -10.088], [-2.449, -3.382, -2.964], [0.36, -1.064, 1.802], [0.615, 0.195, 0.335], [1.929, -1.31, -0.5], [0.796, 0.561, 1.458], [3.023, -9.998, 1.578], [0.587, -3.21, 0.055], [5.058, 5.856, -5.342], [-0.16, 1.148, -0.092], [-1.553, 0.657, -0.499], [-0.444, 1.267, -0.891], [-7.524, 5.289, 8.645]]}